# Conformers, calculated (isolated molecules, atoms numbered as in the SMILES, hydrogens last, from a machine-learned potential, ±0.1 kcal/mol)

## C[S@](=O)C[C@@H](CO)C1CC1

conformer: shape, energy above the lowest (kcal/mol)
- 1: C1-S2-C4-C5 49°; S2-C4-C5-C6 60°; C4-C5-C6-O7 -74°; C5-C6-O7-H19 75°; C4-C5-C8-C9 82°; hydrogen bond O7-H···O3 1.78 Å, 0.00
- 2: C1-S2-C4-C5 -174°; S2-C4-C5-C6 -52°; C4-C5-C6-O7 -48°; C5-C6-O7-H19 84°; C4-C5-C8-C9 151°; hydrogen bond O7-H···O3 1.94 Å, 0.33
- 3: C1-S2-C4-C5 76°; S2-C4-C5-C6 97°; C4-C5-C6-O7 -44°; C5-C6-O7-H19 -37°; C4-C5-C8-C9 156°; hydrogen bond O7-H···O3 1.88 Å, 1.86
- 4: C1-S2-C4-C5 -178°; S2-C4-C5-C6 -57°; C4-C5-C6-O7 -43°; C5-C6-O7-H19 84°; C4-C5-C8-C9 -155°; hydrogen bond O7-H···O3 1.93 Å, 2.56
- 5: C1-S2-C4-C5 -174°; S2-C4-C5-C6 -44°; C4-C5-C6-O7 -54°; C5-C6-O7-H19 84°; C4-C5-C8-C9 -26°; hydrogen bond O7-H···O3 1.90 Å, 3.11

## C[P@](CB(O)O)c1cccc(Br)c1O

- 1: C1-P2-C3-B4 -71°; P2-C3-B4-O5 84°; C3-B4-O5-H20 -178°; C3-B4-O6-H21 4°; C1-P2-C7-C8 -21°, 0.00
- 2: C1-P2-C3-B4 179°; P2-C3-B4-O5 -37°; C3-B4-O5-H20 6°; C3-B4-O6-H21 179°; C1-P2-C7-C8 113°, 0.55
- 3: C1-P2-C3-B4 75°; P2-C3-B4-O5 -141°; C3-B4-O5-H20 -179°; C3-B4-O6-H21 -3°; C1-P2-C7-C8 -11°, 0.98
- 4: C1-P2-C3-B4 -154°; P2-C3-B4-O5 -79°; C3-B4-O5-H20 0°; C3-B4-O6-H21 -3°; C1-P2-C7-C8 -119°, 2.67
- 5: C1-P2-C3-B4 -68°; P2-C3-B4-O5 -90°; C3-B4-O5-H20 2°; C3-B4-O6-H21 4°; C1-P2-C7-C8 -22°, 2.99

## CC(=O)OC(=N)C[Si](C)(C)C

- 1: C1-C2-O4-C5 178°; C2-O4-C5-N6 10°; O4-C5-C7-Si8 89°; C5-C7-Si8-C9 72°; hydrogen bond N6-H···O3 2.02 Å, 0.00
- 2: C1-C2-O4-C5 -179°; C2-O4-C5-N6 -11°; O4-C5-C7-Si8 -88°; C5-C7-Si8-C9 50°; hydrogen bond N6-H···O3 2.02 Å, 0.00
- 3: C1-C2-O4-C5 176°; C2-O4-C5-N6 7°; O4-C5-C7-Si8 85°; C5-C7-Si8-C9 -175°; hydrogen bond N6-H···O3 2.00 Å, 0.03
- 4: C1-C2-O4-C5 180°; C2-O4-C5-N6 1°; O4-C5-C7-Si8 -178°; C5-C7-Si8-C9 61°; hydrogen bond N6-H···O3 1.98 Å, 0.83

## CSC(=O)CC(=O)Cc1ccccc1

- 1: C1-S2-C3-O4 0°; S2-C3-C5-C6 -115°; C3-C5-C6-O7 114°; C5-C6-C8-C9 -63°; C6-C8-C9-C10 -76°, 0.00
- 2: C1-S2-C3-O4 0°; S2-C3-C5-C6 -112°; C3-C5-C6-O7 114°; C5-C6-C8-C9 -65°; C6-C8-C9-C10 104°, 0.00
- 3: C1-S2-C3-O4 0°; S2-C3-C5-C6 -116°; C3-C5-C6-O7 114°; C5-C6-C8-C9 -61°; C6-C8-C9-C10 -77°, 0.00
- 4: C1-S2-C3-O4 1°; S2-C3-C5-C6 -157°; C3-C5-C6-O7 -131°; C5-C6-C8-C9 38°; C6-C8-C9-C10 69°, 0.30
- 5: C1-S2-C3-O4 -1°; S2-C3-C5-C6 155°; C3-C5-C6-O7 135°; C5-C6-C8-C9 -43°; C6-C8-C9-C10 -70°, 0.31